**Bond dissociation enthalpies (calculated, isolated molecules, 298.15 K, machine-learned potential, ±2 kJ/mol)**

CC(C)(C)N1C(=O)CC(=O)NC1=O:

bond: radicals formed | bond dissociation enthalpy (kJ/mol)
- N-H: CC(C)(C)N1C(=O)CC(=O)[N]C1=O + [H] | 492.8
- C-H: [CH2]C(C)(C)N1C(=O)CC(=O)NC1=O + [H] | 423.5
- C-N: C[C](C)C + O=C1CC(=O)NC(=O)[N]1 | 401.1
- C-H: CC(C)(C)N1C(=O)[CH]C(=O)NC1=O + [H] | 386.1
- C-C: [CH3] + C[C](C)N1C(=O)CC(=O)NC1=O | 337.8

COC(=O)N1C(=O)CC(=O)NC1=O:

- N-H: COC(=O)N1C(=O)CC(=O)[N]C1=O + [H] | 503.2
- C-N: CO[C]=O + O=C1CC(=O)NC(=O)[N]1 | 428.2
- C-H: [CH2]OC(=O)N1C(=O)CC(=O)NC1=O + [H] | 423.2
- C-O: C[O] + O=[C]N1C(=O)CC(=O)NC1=O | 419.3
- C-H: COC(=O)N1C(=O)[CH]C(=O)NC1=O + [H] | 384.7
- C-O: [CH3] + [O]C(=O)N1C(=O)CC(=O)NC1=O | 378.1

COc1ccc(N2C(=O)CC(=O)NC2=O)cc1:

- N-H: COc1ccc(N2C(=O)CC(=O)[N]C2=O)cc1 + [H] | 495.7
- C-N: COc1cc[c]cc1 + O=C1CC(=O)NC(=O)[N]1 | 486.2
- C-H: COc1c[c]c(N2C(=O)CC(=O)NC2=O)cc1 + [H] | 477.3
- C-H: COc1[c]cc(N2C(=O)CC(=O)NC2=O)cc1 + [H] | 473.1
- C-O: C[O] + O=C1CC(=O)N(c2cc[c]cc2)C(=O)N1 | 428.8
- C-H: [CH2]Oc1ccc(N2C(=O)CC(=O)NC2=O)cc1 + [H] | 409.8
- C-H: COc1ccc(N2C(=O)[CH]C(=O)NC2=O)cc1 + [H] | 382.5
- C-O: [CH3] + [O]c1ccc(N2C(=O)CC(=O)NC2=O)cc1 | 275.7

CS(=O)(=O)N1C(=O)CC(=O)NC1=O:

- N-H: CS(=O)(=O)N1C(=O)CC(=O)[N]C1=O + [H] | 500.1
- C-H: [CH2]S(=O)(=O)N1C(=O)CC(=O)NC1=O + [H] | 440.1
- C-H: CS(=O)(=O)N1C(=O)[CH]C(=O)NC1=O + [H] | 389.3
- N-S: C[S](=O)=O + O=C1CC(=O)NC(=O)[N]1 | 316.2
- C-S: [CH3] + O=C1CC(=O)N([S](=O)=O)C(=O)N1 | 314.5

C[Si](C)(C)N1C(=O)CC(=O)NC1=O:

- N-Si: C[Si](C)C + O=C1CC(=O)NC(=O)[N]1 | 521.8
- N-H: C[Si](C)(C)N1C(=O)CC(=O)[N]C1=O + [H] | 501.9
- C-H: [CH2][Si](C)(C)N1C(=O)CC(=O)NC1=O + [H] | 423.0
- C-Si: [CH3] + C[Si](C)N1C(=O)CC(=O)NC1=O | 391.5
- C-H: C[Si](C)(C)N1C(=O)[CH]C(=O)NC1=O + [H] | 384.2